## Conformers (computed, gas phase, atoms numbered as in the SMILES, hydrogens last, from a machine-learned potential, ±0.4 kJ/mol)

### CCCNC(=O)OCCC

conformer	shape	energy above the lowest (kJ/mol)
1	C1-C2-C3-N4 -180°; C2-C3-N4-C5 -79°; C3-N4-C5-O6 -10°; N4-C5-O7-C8 175°; C5-O7-C8-C9 -82°	0.00
2	C1-C2-C3-N4 -62°; C2-C3-N4-C5 -80°; C3-N4-C5-O6 -8°; N4-C5-O7-C8 176°; C5-O7-C8-C9 -82°	0.28
3	C1-C2-C3-N4 -179°; C2-C3-N4-C5 80°; C3-N4-C5-O6 10°; N4-C5-O7-C8 -178°; C5-O7-C8-C9 177°	0.63
4	C1-C2-C3-N4 -62°; C2-C3-N4-C5 -79°; C3-N4-C5-O6 -6°; N4-C5-O7-C8 178°; C5-O7-C8-C9 -177°	0.97
5	C1-C2-C3-N4 179°; C2-C3-N4-C5 -79°; C3-N4-C5-O6 -10°; N4-C5-O7-C8 178°; C5-O7-C8-C9 -179°	1.01

### C[P@](CC=O)O[C@H](C(=O)[C@H](F)NO)c1ccncc1

conformer	shape	energy above the lowest (kJ/mol)
1	C1-P2-C3-C4 114°; P2-C3-C4-O5 79°; C1-P2-O6-C7 -161°; P2-O6-C7-C8 -91°; O6-C7-C8-O9 -28°; hydrogen bond O13-H···O5 1.85 Å	0.00
2	C1-P2-C3-C4 -71°; P2-C3-C4-O5 -106°; C1-P2-O6-C7 177°; P2-O6-C7-C8 -170°; O6-C7-C8-O9 -170°; hydrogen bond O13-H···O5 1.89 Å	9.51
3	C1-P2-C3-C4 -179°; P2-C3-C4-O5 15°; C1-P2-O6-C7 -160°; P2-O6-C7-C8 -115°; O6-C7-C8-O9 1°	12.78
4	C1-P2-C3-C4 -169°; P2-C3-C4-O5 -100°; C1-P2-O6-C7 -121°; P2-O6-C7-C8 -134°; O6-C7-C8-O9 -3°	15.35
5	C1-P2-C3-C4 73°; P2-C3-C4-O5 -8°; C1-P2-O6-C7 -103°; P2-O6-C7-C8 -150°; O6-C7-C8-O9 -7°	17.02

### C[P@](CC=O)O[C@H](C(=O)[C@@H](F)NO)c1ccncc1

conformer	shape	energy above the lowest (kJ/mol)
1	C1-P2-C3-C4 176°; P2-C3-C4-O5 26°; C1-P2-O6-C7 -168°; P2-O6-C7-C8 -100°; O6-C7-C8-O9 -20°	0.00
2	C1-P2-C3-C4 -47°; P2-C3-C4-O5 -89°; C1-P2-O6-C7 -117°; P2-O6-C7-C8 -149°; O6-C7-C8-O9 154°; hydrogen bond N12-H···O5 2.06 Å	1.49
3	C1-P2-C3-C4 -57°; P2-C3-C4-O5 88°; C1-P2-O6-C7 -127°; P2-O6-C7-C8 -113°; O6-C7-C8-O9 155°	3.65
4	C1-P2-C3-C4 -66°; P2-C3-C4-O5 90°; C1-P2-O6-C7 -141°; P2-O6-C7-C8 -77°; O6-C7-C8-O9 3°	4.46
5	C1-P2-C3-C4 75°; P2-C3-C4-O5 -9°; C1-P2-O6-C7 -139°; P2-O6-C7-C8 -70°; O6-C7-C8-O9 -31°	6.46

### C[P@](CC=O)O[C@@H](C(=O)[C@H](F)NO)c1ccncc1

conformer	shape	energy above the lowest (kJ/mol)
1	C1-P2-C3-C4 -169°; P2-C3-C4-O5 -100°; C1-P2-O6-C7 -132°; P2-O6-C7-C8 67°; O6-C7-C8-O9 15°	0.00
2	C1-P2-C3-C4 -17°; P2-C3-C4-O5 -84°; C1-P2-O6-C7 56°; P2-O6-C7-C8 152°; O6-C7-C8-O9 137°	0.22
3	C1-P2-C3-C4 -171°; P2-C3-C4-O5 8°; C1-P2-O6-C7 -150°; P2-O6-C7-C8 97°; O6-C7-C8-O9 -154°	1.58
4	C1-P2-C3-C4 76°; P2-C3-C4-O5 -14°; C1-P2-O6-C7 -150°; P2-O6-C7-C8 147°; O6-C7-C8-O9 127°	1.68
5	C1-P2-C3-C4 74°; P2-C3-C4-O5 -9°; C1-P2-O6-C7 -158°; P2-O6-C7-C8 158°; O6-C7-C8-O9 20°	4.11